**Computed reaction thermochemistry (isolated molecules, 298.15 K, from a machine-learned potential, ±0.02 eV)**

reaction	type	heat of reaction (eV)	ΔG (eV)
N#CCC(=O)CC(=O)O + C#N → N#CCC(O)(C#N)CC(=O)O	addition of hydrogen cyanide to the carbonyl group	-0.546	-0.033
N#CCC(=O)CC(=O)O + CO → COC(O)(CC#N)CC(=O)O	addition of methanol to the carbonyl group	-0.599	-0.011
N#CCC(=O)CC(=O)O + CO → COC(=O)CC(=O)CC#N + O	esterification with methanol	-0.242	-0.186
N#CCC(=O)CC(=O)O + NO → N#CCC(CC(=O)O)=NO + O	oxime formation	-0.549	-0.477
N#CCC(=O)CC(=O)O + ClCl → N#CC(Cl)C(=O)CC(=O)O + Cl	chlorination of a saturated carbon	-0.865	-0.835
N#CCC(=O)CC(=O)O + C → CCC(=O)O + N#CCC=O	exchange of groups with methane	0.366	0.240
N#CCC(=O)CC(=O)O + O → N#CCC(O)(O)CC(=O)O	hydration of the carbonyl group	-0.451	0.080
N#CCC(=O)CC(=O)O + CN → CNC(=O)CC(=O)CC#N + O	condensation of the acid with methylamine	-0.366	-0.338
CC#CCCCBr → C=CCC#CC + Br	loss of hydrogen bromide	0.781	0.310
CC#CCCCBr + ClCl → CC#CCCC(Cl)Br + Cl	chlorination of a saturated carbon	-1.162	-1.135
CC#CCCCBr + C → C#CC + CCCCBr	exchange of groups with methane	0.288	0.261
CC#CCCCBr + [H][H] → CC=CCCCBr	hydrogenation of the C#C bond to C=C	-1.667	-1.249
CC#CCCCBr + ClCl → CC#CC(Cl)CCBr + Cl	chlorination of a saturated carbon	-1.193	-1.174
CC#CCCCBr + N → CC#CCCCN + Br	exchange of bromine for amino	0.272	0.287
CC#CCCCBr + C → CC#CC + CCCBr	exchange of groups with methane	0.123	0.063
CC#CCCCBr + Cl → CC#CCCCCl + Br	exchange of bromine for chlorine	0.095	0.089
C1CNC2CC2C1 + [H][H] → CC1CCCCN1	opening of the three-membered ring with hydrogen	-1.812	-1.454
C1CNC2CC2C1 + ClCl → ClC12CC1CCCN2 + Cl	chlorination of a saturated carbon	-1.396	-1.374
C1CNC2CC2C1 + [H][H] → CC1CCCNC1	opening of the three-membered ring with hydrogen	-1.717	-1.364
C1CNC2CC2C1 + ClCl → ClC1CCC2CC2N1 + Cl	chlorination of a saturated carbon	-1.553	-1.527
ONC1CCC(O)NC1 → ONC1CC=CNC1 + O	loss of water	0.426	-0.076
ONC1CCC(O)NC1 + ClCl → ONC1(Cl)CCC(O)NC1 + Cl	chlorination of a saturated carbon	-1.541	-1.482
ONC1CCC(O)NC1 + ClCl → ONC1CNC(O)C(Cl)C1 + Cl	chlorination of a saturated carbon	-1.311	-1.261
ONC1CCC(O)NC1 → O=C1CCC(NO)CN1 + [H][H]	loss of hydrogen from the alcohol	0.104	-0.297
COc1ccc(OC)o1 + ClCl → COc1cc(Cl)c(OC)o1 + Cl	chlorination of the aromatic ring	-1.093	-1.116
COc1ccc(OC)o1 + O[N+](=O)[O-] → COc1cc([N+](=O)[O-])c(OC)o1 + O	nitration of the aromatic ring with nitric acid	-1.176	-1.153
COc1ccc(OC)o1 + ClCl → COc1ccc(OCCl)o1 + Cl	chlorination of a saturated carbon	-1.266	-1.252
CSCC=CC(C)=O + C#N → CSCC=CC(C)(O)C#N	addition of hydrogen cyanide to the carbonyl group	-0.354	0.145
CSCC=CC(C)=O + C → CC=CCSC + CC=O	exchange of groups with methane	0.449	0.351
CSCC=CC(C)=O + Br → CSCCC(Br)C(C)=O	addition of hydrogen bromide to the C=C bond	-0.614	-0.104
CSCC=CC(C)=O + CO → COC(C)(O)C=CCSC	addition of methanol to the carbonyl group	-0.220	0.338
CSCC=CC(C)=O + OO → CC(=O)C=CCS(C)=O + O	oxidation of the sulfur atom with hydrogen peroxide	-2.240	-2.172
CSCC=CC(C)=O + NO → CSCC=CC(C)=NO + O	oxime formation	-0.508	-0.425
CSCC=CC(C)=O + [H][H] → CSCC=CC(C)O	hydrogenation of the C=O bond	-0.524	-0.142
CSCC=CC(C)=O + O → CSCC=CC(C)(O)O	hydration of the carbonyl group	-0.115	0.397
Cc1nnns1 + ClCl → ClCc1nnns1 + Cl	chlorination of a saturated carbon	-1.028	-0.990
Cc1nc(F)co1 + ClCl → Fc1coc(CCl)n1 + Cl	chlorination of a saturated carbon	-1.011	-0.982
Cc1nc(F)co1 + O[N+](=O)[O-] → Cc1nc(F)c([N+](=O)[O-])o1 + O	nitration of the aromatic ring with nitric acid	-0.913	-0.864
Cc1nc(F)co1 + ClCl → Cc1nc(F)c(Cl)o1 + Cl	chlorination of the aromatic ring	-1.039	-1.020
CCc1cocc1F + O[N+](=O)[O-] → CCc1coc([N+](=O)[O-])c1F + O	nitration of the aromatic ring with nitric acid	-1.009	-0.956
CCc1cocc1F + ClCl → Fc1cocc1CCCl + Cl	chlorination of a saturated carbon	-1.230	-1.215
CCc1cocc1F + ClCl → CCc1c(F)coc1Cl + Cl	chlorination of the aromatic ring	-1.179	-1.160
CCc1cocc1F + C → CC + Cc1cocc1F	exchange of groups with methane	0.105	0.064
CCc1cocc1F + ClCl → CC(Cl)c1cocc1F + Cl	chlorination of a saturated carbon	-1.252	-1.216
CCc1cocc1F + O[N+](=O)[O-] → CCc1c(F)coc1[N+](=O)[O-] + O	nitration of the aromatic ring with nitric acid	-1.124	-1.058
CCc1cocc1F + ClCl → CCc1coc(Cl)c1F + Cl	chlorination of the aromatic ring	-1.106	-1.090
CC(C)(CN)CBr + C → CC(C)(C)CBr + CN	exchange of groups with methane	0.212	0.125
CC(C)(CN)CBr + Cl → CC(C)(CN)CCl + Br	exchange of bromine for chlorine	0.080	0.084
CC(C)(CN)CBr + N → CC(C)(CN)CN + Br	exchange of bromine for amino	0.265	0.298
CC(C)(CN)CBr + ClCl → CC(C)(CN)C(Cl)Br + Cl	chlorination of a saturated carbon	-1.144	-1.108
CC(C)(CN)CBr + ClCl → CC(CN)(CCl)CBr + Cl	chlorination of a saturated carbon	-1.241	-1.206
CC(C)(CN)CBr + C → CC(C)CBr + CCN	exchange of groups with methane	0.248	0.133
O=C(CF)NCO + C → CC(=O)NCO + CF	exchange of groups with methane	0.170	0.095
O=C(CF)NCO + O → NCO + O=C(O)CF	hydrolysis of the C(=O)-N bond	0.417	0.349
O=C(CF)NCO + ClCl → O=C(CF)NC(O)Cl + Cl	chlorination of a saturated carbon	-1.342	-1.304
O=C(CF)NCO + ClCl → O=C(NCO)C(F)Cl + Cl	chlorination of a saturated carbon	-1.150	-1.129
O=C(CF)NCO + C → CCF + O=CNCO	exchange of groups with methane	0.295	0.211
O=C(CF)NCO → O=CNC(=O)CF + [H][H]	loss of hydrogen from the alcohol	0.497	0.118
CS(=O)(=O)C=CC=N + Cl → CS(=O)(=O)C(Cl)CC=N	addition of hydrogen chloride to the C=C bond	-0.479	-0.013
CS(=O)(=O)C=CC=N + C → C=CS(C)(=O)=O + CC=N	exchange of groups with methane	0.268	0.186
CS(=O)(=O)C=CC=N + C → C=N + CC=CS(C)(=O)=O	exchange of groups with methane	0.333	0.257
CS(=O)(=O)C=CC=N + Br → CS(=O)(=O)C(Br)CC=N	addition of hydrogen bromide to the C=C bond	-0.645	-0.167
CS(=O)(=O)C=CC=N + [H][H] → CS(=O)(=O)CCC=N	hydrogenation of the C=C bond	-1.371	-0.997
CS(=O)(=O)C=CC=N + Cl → CS(=O)(=O)CC(Cl)C=N	addition of hydrogen chloride to the C=C bond	-0.601	-0.115
CS(=O)(=O)C=CC=N + O → CS(=O)(=O)CC(O)C=N	addition of water to the C=C bond	-0.617	-0.105
CS(=O)(=O)C=CC=N + [H][H] → CS(=O)(=O)C=CCN	hydrogenation of the C=N bond	-0.987	-0.612